## Computed conformers (gas phase, atoms numbered as in the SMILES, hydrogens last, ±0.4 kJ/mol)

### CC(C)[C@@H]1C(=O)N[C@H]1C1CC1

conformer: shape | energy above the lowest (kJ/mol)
1: C1-C2-C4-C5 -68°; N7-C8-C9-C10 -90° | 0.0
2: C1-C2-C4-C5 46°; N7-C8-C9-C10 -162° | 2.1
3: C1-C2-C4-C5 45°; N7-C8-C9-C10 -161° | 2.4
4: C1-C2-C4-C5 171°; N7-C8-C9-C10 35° | 4.1
5: C1-C2-C4-C5 -80°; N7-C8-C9-C10 34° | 4.3

### CC(C)[C@@H]1C(=O)N[C@@H]1CN

1: C1-C2-C4-C5 -63°; N7-C8-C9-N10 62°; C8-C9-N10-H23 72° | 0.0
2: C1-C2-C4-C5 -64°; N7-C8-C9-N10 59°; C8-C9-N10-H23 -77° | 2.4
3: C1-C2-C4-C5 -62°; N7-C8-C9-N10 167°; C8-C9-N10-H23 -68° | 6.8
4: C1-C2-C4-C5 -66°; N7-C8-C9-N10 -52°; C8-C9-N10-H23 175° | 6.9
5: C1-C2-C4-C5 28°; N7-C8-C9-N10 67°; C8-C9-N10-H23 71° | 8.5